Conformers (computed, gas phase, atoms numbered as in the SMILES, hydrogens last, machine-learned potential, ±0.004 eV)

C=C[C@H](CCl)C[C@H](C=C)OC(F)(F)F:

conformer	shape	ΔE (eV)
1	C1-C2-C3-C4 -121°; C2-C3-C4-Cl5 -68°; C2-C3-C6-C7 -178°; C3-C6-C7-C8 -175°; C6-C7-C8-C9 -113°	0.000
2	C1-C2-C3-C4 -117°; C2-C3-C4-Cl5 -65°; C2-C3-C6-C7 -172°; C3-C6-C7-C8 52°; C6-C7-C8-C9 -126°	0.056
3	C1-C2-C3-C4 -103°; C2-C3-C4-Cl5 174°; C2-C3-C6-C7 -73°; C3-C6-C7-C8 -172°; C6-C7-C8-C9 116°	0.056
4	C1-C2-C3-C4 -112°; C2-C3-C4-Cl5 -180°; C2-C3-C6-C7 -140°; C3-C6-C7-C8 -175°; C6-C7-C8-C9 114°	0.075
5	C1-C2-C3-C4 -125°; C2-C3-C4-Cl5 63°; C2-C3-C6-C7 -171°; C3-C6-C7-C8 -177°; C6-C7-C8-C9 -117°	0.077

C=C[C@H](CCl)C[C@@H](C=C)Oc1ccccc1:

conformer	shape	ΔE (eV)
1	C1-C2-C3-C4 -125°; C2-C3-C4-Cl5 174°; C2-C3-C6-C7 -61°; C3-C6-C7-C8 179°; C6-C7-C8-C9 116°	0.000
2	C1-C2-C3-C4 -126°; C2-C3-C4-Cl5 -64°; C2-C3-C6-C7 -62°; C3-C6-C7-C8 -178°; C6-C7-C8-C9 -107°	0.003
3	C1-C2-C3-C4 -124°; C2-C3-C4-Cl5 -64°; C2-C3-C6-C7 -64°; C3-C6-C7-C8 180°; C6-C7-C8-C9 -107°	0.004
4	C1-C2-C3-C4 -112°; C2-C3-C4-Cl5 176°; C2-C3-C6-C7 82°; C3-C6-C7-C8 -180°; C6-C7-C8-C9 -105°	0.062
5	C1-C2-C3-C4 -116°; C2-C3-C4-Cl5 -68°; C2-C3-C6-C7 179°; C3-C6-C7-C8 59°; C6-C7-C8-C9 -120°	0.073

C=C[C@H](CCl)C[C@@H](C=C)c1ccc(C)cc1:

conformer	shape	ΔE (eV)
1	C1-C2-C3-C4 -116°; C2-C3-C4-Cl5 174°; C2-C3-C6-C7 -64°; C3-C6-C7-C8 179°; C6-C7-C8-C9 -115°	0.000
2	C1-C2-C3-C4 -118°; C2-C3-C4-Cl5 -64°; C2-C3-C6-C7 -64°; C3-C6-C7-C8 174°; C6-C7-C8-C9 130°	0.003
3	C1-C2-C3-C4 109°; C2-C3-C4-Cl5 168°; C2-C3-C6-C7 -69°; C3-C6-C7-C8 178°; C6-C7-C8-C9 3°	0.046
4	C1-C2-C3-C4 14°; C2-C3-C4-Cl5 170°; C2-C3-C6-C7 -59°; C3-C6-C7-C8 -177°; C6-C7-C8-C9 -114°	0.072
5	C1-C2-C3-C4 -114°; C2-C3-C4-Cl5 -65°; C2-C3-C6-C7 -155°; C3-C6-C7-C8 173°; C6-C7-C8-C9 -115°	0.085

C=C[C@H](CCl)C[C@@H](C=C)c1ccc(Cl)cc1:

conformer	shape	ΔE (eV)
1	C1-C2-C3-C4 -116°; C2-C3-C4-Cl5 174°; C2-C3-C6-C7 -64°; C3-C6-C7-C8 179°; C6-C7-C8-C9 -115°	0.000
2	C1-C2-C3-C4 -116°; C2-C3-C4-Cl5 -64°; C2-C3-C6-C7 -64°; C3-C6-C7-C8 177°; C6-C7-C8-C9 -115°	0.018
3	C1-C2-C3-C4 -116°; C2-C3-C4-Cl5 64°; C2-C3-C6-C7 -63°; C3-C6-C7-C8 177°; C6-C7-C8-C9 3°	0.028
4	C1-C2-C3-C4 -120°; C2-C3-C4-Cl5 -69°; C2-C3-C6-C7 178°; C3-C6-C7-C8 57°; C6-C7-C8-C9 -123°	0.046
5	C1-C2-C3-C4 5°; C2-C3-C4-Cl5 -75°; C2-C3-C6-C7 -176°; C3-C6-C7-C8 59°; C6-C7-C8-C9 -120°	0.086

C=C[C@H](CCl)C[C@H](C=C)c1ccccc1:

conformer	shape	ΔE (eV)
1	C1-C2-C3-C4 -118°; C2-C3-C4-Cl5 -68°; C2-C3-C6-C7 178°; C3-C6-C7-C8 177°; C6-C7-C8-C9 113°	0.000
2	C1-C2-C3-C4 -115°; C2-C3-C4-Cl5 174°; C2-C3-C6-C7 -66°; C3-C6-C7-C8 -65°; C6-C7-C8-C9 118°	0.006
3	C1-C2-C3-C4 4°; C2-C3-C4-Cl5 -74°; C2-C3-C6-C7 -176°; C3-C6-C7-C8 178°; C6-C7-C8-C9 -1°	0.046
4	C1-C2-C3-C4 -121°; C2-C3-C4-Cl5 -65°; C2-C3-C6-C7 -71°; C3-C6-C7-C8 -71°; C6-C7-C8-C9 -11°	0.048
5	C1-C2-C3-C4 -124°; C2-C3-C4-Cl5 62°; C2-C3-C6-C7 -176°; C3-C6-C7-C8 175°; C6-C7-C8-C9 114°	0.060

C=C[C@H](CF)C[C@@H](C=C)B(O)O:

conformer	shape	ΔE (eV)
1	C1-C2-C3-C4 -121°; C2-C3-C4-F5 60°; C2-C3-C6-C7 -177°; C3-C6-C7-C8 55°; C6-C7-C8-C9 -136°	0.000
2	C1-C2-C3-C4 -113°; C2-C3-C4-F5 180°; C2-C3-C6-C7 -59°; C3-C6-C7-C8 180°; C6-C7-C8-C9 -124°	0.009
3	C1-C2-C3-C4 -117°; C2-C3-C4-F5 178°; C2-C3-C6-C7 -68°; C3-C6-C7-C8 179°; C6-C7-C8-C9 -128°	0.024